Conformers (computed, isolated molecules, atoms numbered as in the SMILES, hydrogens last, machine-learned potential, ±0.1 kcal/mol):

**O=Cc1nnc2c(n1)CCCCC2**

conformer: shape | ΔE (kcal/mol)
- 1: O1-C2-C3-N4 180° | 0.00
- 2: O1-C2-C3-N4 0° | 1.41
- 3: O1-C2-C3-N4 179° | 2.99
- 4: O1-C2-C3-N4 -180° | 3.28

**C[Si](C)(C)[C@H]1C(=O)OC[C@H]1[N+](=O)[O-]**

- 1: C1-Si2-C5-C6 -177°; C9-C10-N11-O12 27° | 0.00
- 2: C1-Si2-C5-C6 -57°; C9-C10-N11-O12 36° | 0.05
- 3: C1-Si2-C5-C6 -166°; C9-C10-N11-O12 -122° | 0.22

**C[Si](C)(C)[C@H]1C(=O)OC[C@@H]1[N+](=O)[O-]**

- 1: C1-Si2-C5-C6 -174°; C9-C10-N11-O12 -95° | 0.00
- 2: C1-Si2-C5-C6 -171°; C9-C10-N11-O12 108° | 0.79

**NC[C@H](F)Cc1ccc(Cl)cc1**

- 1: H13-N1-C2-C3 -64°; N1-C2-C3-F4 65°; C2-C3-C5-C6 -65°; C3-C5-C6-C7 -83° | 0.00
- 2: H13-N1-C2-C3 -177°; N1-C2-C3-F4 -62°; C2-C3-C5-C6 -68°; C3-C5-C6-C7 -73° | 0.85
- 3: H13-N1-C2-C3 180°; N1-C2-C3-F4 -65°; C2-C3-C5-C6 52°; C3-C5-C6-C7 73° | 1.11
- 4: H13-N1-C2-C3 55°; N1-C2-C3-F4 -58°; C2-C3-C5-C6 -176°; C3-C5-C6-C7 -81° | 1.12
- 5: H13-N1-C2-C3 -166°; N1-C2-C3-F4 -175°; C2-C3-C5-C6 54°; C3-C5-C6-C7 -101° | 1.17

**CC(=O)[C@H]1COCc2c1ccc1cnncc21**

- 1: C1-C2-C4-C5 -65° | 0.00
- 2: C1-C2-C4-C5 41° | 0.89
- 3: C1-C2-C4-C5 -55° | 1.35
- 4: C1-C2-C4-C5 89° | 1.59

**C[S@](=O)[C@H]1CC[C@@H](C(F)F)C1**

- 1: C1-S2-C4-C5 71°; C6-C7-C8-F9 -64° | 0.00
- 2: C1-S2-C4-C5 171°; C6-C7-C8-F9 -64° | 0.26
- 3: C1-S2-C4-C5 65°; C6-C7-C8-F9 -179° | 0.42
- 4: C1-S2-C4-C5 71°; C6-C7-C8-F9 62° | 1.04
- 5: C1-S2-C4-C5 -56°; C6-C7-C8-F9 57° | 1.85